# Computed conformers (isolated molecules, atoms numbered as in the SMILES, hydrogens last, machine-learned potential, ±0.4 kJ/mol)

## CC(=O)NCC(=O)/C=C/CC(C)(C)C

conformer: shape, relative energy (kJ/mol)
1: C1-C2-N4-C5 179°; C2-N4-C5-C6 -179°; N4-C5-C6-O7 0°; C5-C6-C8-C9 1°; C8-C9-C10-C11 116°, 0.00
2: C1-C2-N4-C5 -178°; C2-N4-C5-C6 179°; N4-C5-C6-O7 0°; C5-C6-C8-C9 -1°; C8-C9-C10-C11 113°, 0.20
3: C1-C2-N4-C5 179°; C2-N4-C5-C6 -180°; N4-C5-C6-O7 0°; C5-C6-C8-C9 179°; C8-C9-C10-C11 116°, 0.78
4: C1-C2-N4-C5 180°; C2-N4-C5-C6 179°; N4-C5-C6-O7 1°; C5-C6-C8-C9 180°; C8-C9-C10-C11 116°, 0.82
5: C1-C2-N4-C5 -176°; C2-N4-C5-C6 174°; N4-C5-C6-O7 0°; C5-C6-C8-C9 179°; C8-C9-C10-C11 115°, 0.97

## N#Cc1ccc(C[C@@H](Br)B(O)O)cc1

1: C5-C6-C7-C8 -85°; C6-C7-C8-Br9 -68°; C7-C8-B10-O11 56°; C8-B10-O11-H20 178°; C8-B10-O12-H21 1°, 0.00
2: C5-C6-C7-C8 72°; C6-C7-C8-Br9 63°; C7-C8-B10-O11 -126°; C8-B10-O11-H20 1°; C8-B10-O12-H21 179°, 1.67
3: C5-C6-C7-C8 107°; C6-C7-C8-Br9 171°; C7-C8-B10-O11 68°; C8-B10-O11-H20 -2°; C8-B10-O12-H21 -4°, 14.54
4: C5-C6-C7-C8 99°; C6-C7-C8-Br9 -67°; C7-C8-B10-O11 -112°; C8-B10-O11-H20 -2°; C8-B10-O12-H21 4°, 15.28
5: C5-C6-C7-C8 98°; C6-C7-C8-Br9 175°; C7-C8-B10-O11 149°; C8-B10-O11-H20 177°; C8-B10-O12-H21 -177°, 16.98

## C=CCOCOCP(C)C

1: C1-C2-C3-O4 -1°; C2-C3-O4-C5 176°; C3-O4-C5-O6 -67°; O4-C5-O6-C7 -67°; C5-O6-C7-P8 169°, 0.00
2: C1-C2-C3-O4 -6°; C2-C3-O4-C5 -86°; C3-O4-C5-O6 -71°; O4-C5-O6-C7 -67°; C5-O6-C7-P8 175°, 1.59
3: C1-C2-C3-O4 0°; C2-C3-O4-C5 179°; C3-O4-C5-O6 -67°; O4-C5-O6-C7 -68°; C5-O6-C7-P8 -80°, 5.29
4: C1-C2-C3-O4 -126°; C2-C3-O4-C5 -174°; C3-O4-C5-O6 -65°; O4-C5-O6-C7 -68°; C5-O6-C7-P8 -83°, 6.15
5: C1-C2-C3-O4 127°; C2-C3-O4-C5 178°; C3-O4-C5-O6 66°; O4-C5-O6-C7 65°; C5-O6-C7-P8 -176°, 6.33